## Calculated bond dissociation enthalpies (gas phase, 298.15 K, ±2 kJ/mol)

### CC(=O)OC1CCC=CC1F

{"bond": "C-C", "radicals_formed": "[CH3] + O=[C]OC1CCC=CC1F", "bond_dissociation_enthalpy_kj_per_mol": 395.7}
{"bond": "C-O", "radicals_formed": "C[C]=O + [O]C1CCC=CC1F", "bond_dissociation_enthalpy_kj_per_mol": 423.2}
{"bond": "C-O", "radicals_formed": "CC([O])=O + FC1[CH]CCC=C1", "bond_dissociation_enthalpy_kj_per_mol": 376.7}
{"bond": "C-F", "radicals_formed": "CC(=O)OC1[CH]C=CCC1 + [F]", "bond_dissociation_enthalpy_kj_per_mol": 412.1}
{"bond": "C-H", "radicals_formed": "[CH2]C(=O)OC1CCC=CC1F + [H]", "bond_dissociation_enthalpy_kj_per_mol": 415.4}
{"bond": "C-H", "radicals_formed": "CC(=O)O[C]1CCC=CC1F + [H]", "bond_dissociation_enthalpy_kj_per_mol": 417.8}
{"bond": "C-H", "radicals_formed": "CC(=O)OC1[CH]CC=CC1F + [H]", "bond_dissociation_enthalpy_kj_per_mol": 419.3}
{"bond": "C-H", "radicals_formed": "CC(=O)OC1C[CH]C=CC1F + [H]", "bond_dissociation_enthalpy_kj_per_mol": 353.9}
{"bond": "C-H", "radicals_formed": "CC(=O)OC1CC[C]=CC1F + [H]", "bond_dissociation_enthalpy_kj_per_mol": 460.7}
{"bond": "C-H", "radicals_formed": "CC(=O)OC1CCC=[C]C1F + [H]", "bond_dissociation_enthalpy_kj_per_mol": 468.6}
{"bond": "C-H", "radicals_formed": "CC(=O)OC1CCC=C[C]1F + [H]", "bond_dissociation_enthalpy_kj_per_mol": 355.9}

### COS(=O)(=O)c1cccc(CC#N)c1

{"bond": "C-O", "radicals_formed": "[CH3] + N#CCc1cccc(S([O])(=O)=O)c1", "bond_dissociation_enthalpy_kj_per_mol": 360.9}
{"bond": "O-S", "radicals_formed": "C[O] + N#CCc1cccc([S](=O)=O)c1", "bond_dissociation_enthalpy_kj_per_mol": 333.4}
{"bond": "C-S", "radicals_formed": "CO[S](=O)=O + N#CCc1c[c]ccc1", "bond_dissociation_enthalpy_kj_per_mol": 366.0}
{"bond": "C-C", "radicals_formed": "COS(=O)(=O)c1c[c]ccc1 + [CH2]C#N", "bond_dissociation_enthalpy_kj_per_mol": 395.0}
{"bond": "C-C", "radicals_formed": "[CH2]c1cccc(S(=O)(=O)OC)c1 + [C]#N", "bond_dissociation_enthalpy_kj_per_mol": 444.2}
{"bond": "C-H", "radicals_formed": "[CH2]OS(=O)(=O)c1cccc(CC#N)c1 + [H]", "bond_dissociation_enthalpy_kj_per_mol": 417.5}
{"bond": "C-H", "radicals_formed": "COS(=O)(=O)c1[c]ccc(CC#N)c1 + [H]", "bond_dissociation_enthalpy_kj_per_mol": 483.1}
{"bond": "C-H", "radicals_formed": "COS(=O)(=O)c1c[c]cc(CC#N)c1 + [H]", "bond_dissociation_enthalpy_kj_per_mol": 475.4}
{"bond": "C-H", "radicals_formed": "COS(=O)(=O)c1cc[c]c(CC#N)c1 + [H]", "bond_dissociation_enthalpy_kj_per_mol": 474.1}
{"bond": "C-H", "radicals_formed": "COS(=O)(=O)c1cccc([CH]C#N)c1 + [H]", "bond_dissociation_enthalpy_kj_per_mol": 347.7}
{"bond": "C-H", "radicals_formed": "COS(=O)(=O)c1[c]c(CC#N)ccc1 + [H]", "bond_dissociation_enthalpy_kj_per_mol": 477.1}